## Geometry and vibrations, calculated (gas phase, Å, at the energy minimum)

### O=Cc1[nH]nnc1CCO, C5H7N3O2

17
C5H7N3O2
C -0.5599 -0.7729 -0.8633
C -0.9882 -2.0818 -0.2052
C 0.2937 0.0548 0.0395
H 1.6677 2.4526 1.5333
H -0.0069 -1.0112 -1.7738
H -1.0142 2.3204 -1.2133
H -1.4433 -0.2019 -1.1543
H 0.7327 -2.5227 0.5337
H -1.7042 -2.5880 -0.8494
N 1.1601 -0.5142 0.9231
C 0.3948 1.4248 0.1823
O 0.0900 -2.9715 -0.0286
N 1.3276 1.5854 1.1512
N 1.7806 0.4233 1.5944
C -0.2580 2.5614 -0.4530
H -1.4844 -1.8666 0.7468
O 0.0118 3.7078 -0.1634

Harmonic vibrations (cm^-1): 26, 128, 138, 173, 187, 258, 284, 345, 464, 560, 582, 636, 642, 711, 747, 804, 880, 950, 1006, 1026, 1078, 1103, 1130, 1166, 1224, 1227, 1250, 1330, 1362, 1380, 1402, 1416, 1458, 1474, 1512, 1521, 1613, 1737, 2994, 3010, 3045, 3092, 3105, 3642, 3745
Zero-point energy: 82.3 kcal/mol
Entropy at 298.15 K (vibrations below 60 cm^-1 counted as 60): 393.3 J/(mol K)
Rotational constants (GHz): 2.802, 0.848, 0.666

### C#C[C@H](C=C)OC/C=C\CCO, C10H14O2

26
C10H14O2
H 0.4221 -1.5225 3.2419
C -1.6036 1.2033 -0.4189
C 1.4282 0.9365 -2.4524
H 1.7872 -1.1113 -2.7707
H 0.4395 -0.2954 -1.0220
H -0.8163 0.2639 2.0398
H -2.1907 -2.0831 0.5765
H 1.3576 -0.6640 1.2761
H -1.8716 -0.9088 2.8083
H 2.3384 2.2226 1.7588
O 1.0398 -1.5721 1.2629
H 2.5568 0.0475 -3.9892
H -1.2029 1.5660 0.5292
C -1.8352 -1.0629 0.6867
C 1.8327 1.8015 0.9247
H -0.3038 -2.7386 2.1919
O -0.6492 1.4131 -1.4600
C 1.2726 1.3498 -0.0444
C -2.0293 -0.2294 -0.3391
H 1.5872 1.9557 -2.7806
H -2.5188 -0.6105 -1.2281
C 0.0227 -1.7000 2.2392
H -2.4471 1.8340 -0.6933
C 1.9511 -0.0960 -3.1067
C 0.5918 0.7703 -1.2202
C -1.1593 -0.7696 1.9896

Harmonic vibrations (cm^-1): 38, 56, 75, 100, 104, 132, 153, 209, 219, 254, 288, 328, 372, 405, 437, 470, 507, 533, 584, 625, 650, 668, 680, 737, 867, 883, 898, 954, 973, 1004, 1006, 1009, 1017, 1025, 1040, 1100, 1110, 1132, 1187, 1208, 1270, 1276, 1302, 1312, 1335, 1351, 1363, 1387, 1395, 1426, 1449, 1465, 1480, 1510, 1518, 1698, 1714, 2156, 3016, 3031, 3032, 3052, 3082, 3099, 3110, 3133, 3148, 3163, 3180, 3243, 3455, 3784
Zero-point energy: 137.2 kcal/mol
Entropy at 298.15 K (vibrations below 60 cm^-1 counted as 60): 480.3 J/(mol K)
Rotational constants (GHz): 1.156, 0.659, 0.568

### C=C(Oc1cccnn1)c1ccc(C=O)cc1/N=C/c1cnon1, C16H11N5O3

35
C16H11N5O3
H 2.1302 4.9820 -0.3296
H 1.3773 -2.2776 1.8386
O 2.4750 0.6061 0.5898
C -1.0921 -1.9114 -4.1369
C 1.6271 -0.8213 -1.7836
C 0.9682 -1.1362 -2.9588
C -0.3388 -1.3679 -0.4932
H 3.5253 2.8882 -0.0153
N -0.3001 2.7648 0.3680
C -2.4598 -0.6622 2.3848
O -3.7380 -0.1674 4.0128
H -0.3601 4.7500 -0.0610
C 1.7510 1.7331 0.4035
H -2.0322 -2.0164 -1.6306
C -1.7415 -0.5424 1.1212
C 1.6879 4.0281 -0.0835
C 0.2991 3.9037 0.0661
N -3.2376 -1.4110 4.3187
C 1.8683 -1.3195 1.7773
N -1.0123 -1.5146 0.7405
H 2.4602 -0.9686 2.6085
O -0.6244 -1.8357 -5.2496
C 0.9943 -0.9434 -0.5418
H 1.4545 -1.0542 -3.9199
N 0.4434 1.6653 0.5477
C 2.4508 2.9037 0.0848
H -2.1321 -2.2497 -3.9825
H -1.9244 -2.6582 3.3043
N -3.2511 0.2799 2.8235
H -1.8496 0.3907 0.5705
C 1.7425 -0.5829 0.6809
C -0.3547 -1.5721 -2.9011
C -1.0020 -1.6851 -1.6752
C -2.4555 -1.7243 3.3305
H 2.6510 -0.4735 -1.8091

Harmonic vibrations (cm^-1): 13, 24, 34, 44, 58, 62, 79, 115, 124, 127, 138, 170, 202, 228, 250, 276, 315, 327, 346, 389, 395, 422, 445, 484, 531, 546, 582, 600, 615, 632, 637, 641, 669, 704, 726, 754, 756, 764, 786, 825, 838, 849, 860, 866, 896, 902, 906, 931, 943, 964, 976, 989, 990, 1008, 1010, 1020, 1031, 1054, 1060, 1087, 1117, 1147, 1178, 1187, 1199, 1237, 1253, 1288, 1302, 1320, 1332, 1363, 1396, 1421, 1429, 1447, 1459, 1471, 1476, 1533, 1595, 1605, 1614, 1633, 1650, 1700, 1715, 1756, 2933, 3115, 3173, 3175, 3188, 3200, 3212, 3212, 3224, 3276, 3286
Zero-point energy: 157.0 kcal/mol
Entropy at 298.15 K (vibrations below 60 cm^-1 counted as 60): 617.2 J/(mol K)
Rotational constants (GHz): 0.263, 0.188, 0.137

### C=C(Oc1cccnn1)c1ccc(C=O)cc1/N=C\c1cnon1, C16H11N5O3

35
C16H11N5O3
H 3.5729 0.0158 0.1398
C -0.1746 -1.1921 1.9617
C -0.0157 -2.1668 -0.1697
H -2.5156 0.0544 1.9348
O 0.5376 -1.9730 1.0503
C -0.5141 -1.7380 3.1240
H -2.9814 2.4523 1.4606
H 1.1792 3.0854 0.6782
H -0.3171 -2.7805 3.3204
C -1.9719 2.0668 1.4055
C -1.2027 4.3308 0.7367
C 1.9581 0.3130 -1.2506
N -1.2480 -1.7539 -0.3780
N 1.9622 0.6165 1.1995
C -1.7129 0.7326 1.6840
O 1.9624 -0.0731 -3.3495
C 2.5341 0.3283 0.1019
H 0.7465 -3.4432 -3.1757
N 0.6858 0.3499 -3.0693
H -0.9723 -1.1316 3.8891
C -1.0939 -2.4974 -2.5457
C 0.3733 2.4167 0.9496
H -0.2355 0.9266 -1.3113
N -1.7993 -1.9170 -1.5912
O -0.3614 5.1299 0.3964
H -2.2600 4.6311 0.8426
C 0.6657 0.5902 -1.7919
C -0.4168 0.2240 1.6078
C 0.2134 -2.9735 -2.3626
H 1.7838 -3.1264 -0.8843
C 0.6295 1.0767 1.2168
N 2.7273 -0.0927 -2.2306
H -1.5953 -2.5842 -3.4985
C 0.7822 -2.8067 -1.1295
C -0.9255 2.9092 1.0388

Harmonic vibrations (cm^-1): 11, 34, 47, 56, 70, 76, 99, 112, 136, 142, 158, 196, 199, 223, 247, 252, 297, 351, 367, 386, 438, 458, 491, 506, 529, 546, 573, 603, 617, 624, 634, 640, 670, 699, 726, 752, 757, 760, 774, 823, 834, 841, 854, 872, 890, 905, 923, 943, 944, 961, 976, 978, 984, 1007, 1007, 1019, 1028, 1052, 1058, 1092, 1117, 1145, 1164, 1183, 1213, 1239, 1240, 1275, 1313, 1320, 1324, 1384, 1410, 1420, 1428, 1435, 1443, 1460, 1469, 1524, 1571, 1603, 1610, 1632, 1648, 1706, 1713, 1756, 2938, 3149, 3173, 3182, 3195, 3201, 3210, 3211, 3222, 3274, 3278
Zero-point energy: 157.3 kcal/mol
Entropy at 298.15 K (vibrations below 60 cm^-1 counted as 60): 604.5 J/(mol K)
Rotational constants (GHz): 0.355, 0.230, 0.188

### CO[C@H](O)C[Si](C)(C)C, C6H16O2Si

25
C6H16O2Si
O -1.1757 -2.5427 -1.2657
H 0.1575 -0.4120 -2.1778
H 2.0295 2.9859 -0.8834
H -2.1380 -3.0227 1.0450
H 2.6518 1.5459 -1.6839
C -1.8409 -2.0528 1.4419
H -1.8041 -0.7432 -0.7227
H 1.1767 -0.0279 1.9977
C 0.3212 -0.6206 -1.1184
H -0.6340 2.8238 0.7115
H 1.9780 1.5448 1.8574
H -1.4646 2.0530 -0.6367
C 1.7348 0.6233 1.3262
H 2.6735 0.1258 1.0772
O -0.6870 -1.5608 0.7844
C 1.7385 2.0523 -1.3676
C -0.8970 -1.3409 -0.5876
H -1.5891 -2.1476 2.4937
H 1.1703 2.3056 -2.2637
C -0.8481 1.8617 0.2433
H -0.3613 -3.0524 -1.2876
H -1.4357 1.2715 0.9474
H -2.6740 -1.3524 1.3309
Si 0.7373 0.9799 -0.2080
H 1.1800 -1.2977 -1.0536

Harmonic vibrations (cm^-1): 44, 81, 89, 133, 148, 161, 171, 177, 189, 201, 215, 223, 255, 298, 325, 386, 509, 585, 622, 676, 687, 700, 710, 729, 779, 804, 859, 864, 883, 940, 1038, 1087, 1136, 1164, 1187, 1205, 1250, 1284, 1286, 1293, 1327, 1398, 1439, 1451, 1457, 1462, 1464, 1469, 1473, 1479, 1480, 1497, 1523, 3011, 3016, 3025, 3026, 3029, 3029, 3084, 3094, 3106, 3106, 3108, 3110, 3114, 3128, 3148, 3816
Zero-point energy: 134.7 kcal/mol
Entropy at 298.15 K (vibrations below 60 cm^-1 counted as 60): 478.1 J/(mol K)
Rotational constants (GHz): 2.031, 0.810, 0.726

### COC(=O)CC(=O)C[C@H](O)Oc1ccccc1, C12H14O5

31
C12H14O5
C -0.5023 -0.4177 -3.1078
H -1.7115 3.4247 3.4092
H -1.2667 2.1171 1.3771
O -2.3159 -1.7008 -2.3054
H -0.7205 0.6325 -2.9074
C -1.0101 1.7108 2.3424
H 0.6862 0.7517 -0.8507
H 3.3662 -0.4677 -4.2026
H -0.9090 -0.7027 -4.0719
O -0.1449 -0.3667 1.3938
C 0.9930 -0.5689 -3.0858
O -0.1590 1.0339 -0.4686
O 1.4411 -1.2446 -4.1405
H -1.0503 2.5640 5.6325
H -1.2009 -2.1291 -0.1322
C -0.7502 -0.0581 0.1578
H 3.0573 -1.9919 -5.0835
O 1.7210 -0.1418 -2.2156
C -0.2509 0.7310 4.8395
C -0.8688 1.9756 4.7450
C -1.2426 2.4547 3.4977
H -1.7941 0.2141 0.3255
C -1.2426 -1.2162 -2.0340
C 2.8649 -1.4308 -4.1775
H 3.1917 -1.9837 -3.3015
H 0.4472 -0.9977 3.7558
H 0.4027 -1.6239 -0.7007
C -0.6508 -1.3483 -0.6499
C -0.4066 0.4619 2.4543
H 0.0476 0.3447 5.8038
C -0.0213 -0.0258 3.7013

Harmonic vibrations (cm^-1): 19, 30, 50, 55, 73, 103, 138, 147, 171, 192, 216, 249, 261, 315, 361, 384, 419, 420, 452, 516, 517, 583, 592, 620, 634, 647, 679, 703, 766, 772, 809, 838, 852, 903, 906, 914, 977, 979, 997, 1016, 1042, 1043, 1048, 1072, 1105, 1136, 1164, 1170, 1183, 1186, 1198, 1221, 1252, 1270, 1280, 1314, 1331, 1360, 1369, 1375, 1404, 1455, 1471, 1484, 1489, 1495, 1498, 1507, 1533, 1638, 1652, 1757, 1773, 3061, 3072, 3072, 3077, 3147, 3158, 3164, 3184, 3191, 3191, 3204, 3212, 3228, 3662
Zero-point energy: 156.1 kcal/mol
Entropy at 298.15 K (vibrations below 60 cm^-1 counted as 60): 541.6 J/(mol K)
Rotational constants (GHz): 1.096, 0.195, 0.184